# Enthalpies of homolysis, computed (isolated molecules, 298.15 K, from a machine-learned potential, ±0.6 kcal/mol)

## NC(=O)c1cnc(-c2ccccc2)nc1

{"bond": "C-N", "radicals_formed": "[NH2] (amino radical) + O=[C]c1cnc(-c2ccccc2)nc1", "enthalpy_of_homolysis_kcal_per_mol": 98.6}
{"bond": "C-C", "radicals_formed": "N[C]=O + [c]1cnc(-c2ccccc2)nc1", "enthalpy_of_homolysis_kcal_per_mol": 101.7}
{"bond": "C-C", "radicals_formed": "NC(=O)c1cn[c]nc1 + [c]1ccccc1 (phenyl radical)", "enthalpy_of_homolysis_kcal_per_mol": 118.5}
{"bond": "N-H", "radicals_formed": "[NH]C(=O)c1cnc(-c2ccccc2)nc1 + [H] (hydrogen atom)", "enthalpy_of_homolysis_kcal_per_mol": 110.9}
{"bond": "C-H", "radicals_formed": "NC(=O)c1[c]nc(-c2ccccc2)nc1 + [H] (hydrogen atom)", "enthalpy_of_homolysis_kcal_per_mol": 103.4}
{"bond": "C-H", "radicals_formed": "NC(=O)c1cnc(-c2[c]cccc2)nc1 + [H] (hydrogen atom)", "enthalpy_of_homolysis_kcal_per_mol": 114.0}
{"bond": "C-H", "radicals_formed": "NC(=O)c1cnc(-c2c[c]ccc2)nc1 + [H] (hydrogen atom)", "enthalpy_of_homolysis_kcal_per_mol": 112.7}
{"bond": "C-H", "radicals_formed": "NC(=O)c1cnc(-c2cc[c]cc2)nc1 + [H] (hydrogen atom)", "enthalpy_of_homolysis_kcal_per_mol": 112.8}

## O=C(COC(F)(F)F)NCc1cccs1

{"bond": "C-C", "radicals_formed": "O=[C]NCc1cccs1 + [CH2]OC(F)(F)F", "enthalpy_of_homolysis_kcal_per_mol": 87.8}
{"bond": "C-O", "radicals_formed": "[CH2]C(=O)NCc1cccs1 + [O]C(F)(F)F", "enthalpy_of_homolysis_kcal_per_mol": 94.1}
{"bond": "C-O", "radicals_formed": "[O]CC(=O)NCc1cccs1 + F[C](F)F", "enthalpy_of_homolysis_kcal_per_mol": 102.9}
{"bond": "C-F", "radicals_formed": "O=C(CO[C](F)F)NCc1cccs1 + [F] (fluorine atom)", "enthalpy_of_homolysis_kcal_per_mol": 128.0}
{"bond": "C-N", "radicals_formed": "O=[C]COC(F)(F)F + [NH]Cc1cccs1", "enthalpy_of_homolysis_kcal_per_mol": 101.3}
{"bond": "C-N", "radicals_formed": "[NH]C(=O)COC(F)(F)F + [CH2]c1cccs1", "enthalpy_of_homolysis_kcal_per_mol": 84.5}
{"bond": "C-C", "radicals_formed": "[CH2]NC(=O)COC(F)(F)F + [c]1cccs1", "enthalpy_of_homolysis_kcal_per_mol": 101.0}
{"bond": "C-H", "radicals_formed": "O=C([CH]OC(F)(F)F)NCc1cccs1 + [H] (hydrogen atom)", "enthalpy_of_homolysis_kcal_per_mol": 94.4}
{"bond": "N-H", "radicals_formed": "O=C(COC(F)(F)F)[N]Cc1cccs1 + [H] (hydrogen atom)", "enthalpy_of_homolysis_kcal_per_mol": 111.3}
{"bond": "C-H", "radicals_formed": "O=C(COC(F)(F)F)N[CH]c1cccs1 + [H] (hydrogen atom)", "enthalpy_of_homolysis_kcal_per_mol": 80.5}
{"bond": "C-H", "radicals_formed": "O=C(COC(F)(F)F)NCc1[c]ccs1 + [H] (hydrogen atom)", "enthalpy_of_homolysis_kcal_per_mol": 115.9}
{"bond": "C-H", "radicals_formed": "O=C(COC(F)(F)F)NCc1c[c]cs1 + [H] (hydrogen atom)", "enthalpy_of_homolysis_kcal_per_mol": 115.4}
{"bond": "C-H", "radicals_formed": "O=C(COC(F)(F)F)NCc1cc[c]s1 + [H] (hydrogen atom)", "enthalpy_of_homolysis_kcal_per_mol": 117.7}

## OB(O)C1C=CCCC1

{"bond": "B-O", "radicals_formed": "[OH] (hydroxyl radical) + O[B]C1C=CCCC1", "enthalpy_of_homolysis_kcal_per_mol": 151.3}
{"bond": "C-B", "radicals_formed": "O[B]O + [CH]1C=CCCC1", "enthalpy_of_homolysis_kcal_per_mol": 86.3}
{"bond": "O-H", "radicals_formed": "[O]B(O)C1C=CCCC1 + [H] (hydrogen atom)", "enthalpy_of_homolysis_kcal_per_mol": 113.4}
{"bond": "C-H", "radicals_formed": "OB(O)[C]1C=CCCC1 + [H] (hydrogen atom)", "enthalpy_of_homolysis_kcal_per_mol": 79.2}
{"bond": "C-H", "radicals_formed": "OB(O)C1[C]=CCCC1 + [H] (hydrogen atom)", "enthalpy_of_homolysis_kcal_per_mol": 108.4}
{"bond": "C-H", "radicals_formed": "OB(O)C1C=[C]CCC1 + [H] (hydrogen atom)", "enthalpy_of_homolysis_kcal_per_mol": 109.1}
{"bond": "C-H", "radicals_formed": "OB(O)C1C=C[CH]CC1 + [H] (hydrogen atom)", "enthalpy_of_homolysis_kcal_per_mol": 83.2}
{"bond": "C-H", "radicals_formed": "OB(O)C1C=CC[CH]C1 + [H] (hydrogen atom)", "enthalpy_of_homolysis_kcal_per_mol": 98.2}
{"bond": "C-H", "radicals_formed": "OB(O)C1[CH]CCC=C1 + [H] (hydrogen atom)", "enthalpy_of_homolysis_kcal_per_mol": 97.5}

## CC(=O)OCOc1cccc(S(C)(=O)=O)c1

{"bond": "C-C", "radicals_formed": "[CH3] (methyl radical) + CS(=O)(=O)c1cccc(OCO[C]=O)c1", "enthalpy_of_homolysis_kcal_per_mol": 94.4}
{"bond": "C-O", "radicals_formed": "C[C]=O (acetyl radical) + CS(=O)(=O)c1cccc(OC[O])c1", "enthalpy_of_homolysis_kcal_per_mol": 97.2}
{"bond": "C-O", "radicals_formed": "CC([O])=O + [CH2]Oc1cccc(S(C)(=O)=O)c1", "enthalpy_of_homolysis_kcal_per_mol": 89.8}
{"bond": "C-O", "radicals_formed": "[CH2]OC(C)=O + CS(=O)(=O)c1cccc([O])c1", "enthalpy_of_homolysis_kcal_per_mol": 71.7}
{"bond": "C-O", "radicals_formed": "CC(=O)OC[O] + CS(=O)(=O)c1c[c]ccc1", "enthalpy_of_homolysis_kcal_per_mol": 100.4}
{"bond": "C-S", "radicals_formed": "CC(=O)OCOc1c[c]ccc1 + C[S](=O)=O", "enthalpy_of_homolysis_kcal_per_mol": 83.1}
{"bond": "C-S", "radicals_formed": "CC(=O)OCOc1cccc([S](=O)=O)c1 + [CH3] (methyl radical)", "enthalpy_of_homolysis_kcal_per_mol": 71.8}
{"bond": "C-H", "radicals_formed": "[CH2]C(=O)OCOc1cccc(S(C)(=O)=O)c1 + [H] (hydrogen atom)", "enthalpy_of_homolysis_kcal_per_mol": 98.6}
{"bond": "C-H", "radicals_formed": "CC(=O)O[CH]Oc1cccc(S(C)(=O)=O)c1 + [H] (hydrogen atom)", "enthalpy_of_homolysis_kcal_per_mol": 99.1}
{"bond": "C-H", "radicals_formed": "CC(=O)OCOc1[c]ccc(S(C)(=O)=O)c1 + [H] (hydrogen atom)", "enthalpy_of_homolysis_kcal_per_mol": 114.0}
{"bond": "C-H", "radicals_formed": "CC(=O)OCOc1c[c]cc(S(C)(=O)=O)c1 + [H] (hydrogen atom)", "enthalpy_of_homolysis_kcal_per_mol": 113.3}
{"bond": "C-H", "radicals_formed": "CC(=O)OCOc1cc[c]c(S(C)(=O)=O)c1 + [H] (hydrogen atom)", "enthalpy_of_homolysis_kcal_per_mol": 115.4}
{"bond": "C-H", "radicals_formed": "[CH2]S(=O)(=O)c1cccc(OCOC(C)=O)c1 + [H] (hydrogen atom)", "enthalpy_of_homolysis_kcal_per_mol": 104.3}
{"bond": "C-H", "radicals_formed": "CC(=O)OCOc1[c]c(S(C)(=O)=O)ccc1 + [H] (hydrogen atom)", "enthalpy_of_homolysis_kcal_per_mol": 114.6}